Conformers, calculated (gas phase, atoms numbered as in the SMILES, hydrogens last, machine-learned potential, ±0.1 kcal/mol):

**CC[C@@H]1CC[C@H](C)[C@@H](NC(=O)Nc2noc(P(C)C)n2)C1**

{"conformer": "1", "shape": "C1-C2-C3-C4 64°; C6-C8-N9-C10 -77°; C8-N9-C10-O11 -2°; N9-C10-N12-C13 -5°; C10-N12-C13-N14 -176°; C2 on C3 equatorial; C7 on C6 axial; N9 on C8 axial; hydrogen bond N9-H···N20 1.95 Å", "delta_e_kcal_per_mol": 0.00}
{"conformer": "2", "shape": "C1-C2-C3-C4 -171°; C6-C8-N9-C10 -78°; C8-N9-C10-O11 0°; N9-C10-N12-C13 6°; C10-N12-C13-N14 171°; C2 on C3 equatorial; C7 on C6 axial; N9 on C8 axial; hydrogen bond N9-H···N20 1.95 Å", "delta_e_kcal_per_mol": 0.70}
{"conformer": "3", "shape": "C1-C2-C3-C4 -57°; C6-C8-N9-C10 -155°; C8-N9-C10-O11 3°; N9-C10-N12-C13 1°; C10-N12-C13-N14 0°; hydrogen bond N9-H···N14 1.98 Å", "delta_e_kcal_per_mol": 2.90}
{"conformer": "4", "shape": "C1-C2-C3-C4 -179°; C6-C8-N9-C10 -162°; C8-N9-C10-O11 5°; N9-C10-N12-C13 6°; C10-N12-C13-N14 -3°; hydrogen bond N9-H···N14 1.96 Å", "delta_e_kcal_per_mol": 3.64}
{"conformer": "5", "shape": "C1-C2-C3-C4 -178°; C6-C8-N9-C10 60°; C8-N9-C10-O11 -1°; N9-C10-N12-C13 -5°; C10-N12-C13-N14 -173°; hydrogen bond N9-H···N20 1.97 Å", "delta_e_kcal_per_mol": 5.21}

**CC[C@@H]1CC[C@H](C)[C@H](NC(=O)Nc2noc(P(C)C)n2)C1**

{"conformer": "1", "shape": "C1-C2-C3-C4 -64°; C6-C8-N9-C10 149°; C8-N9-C10-O11 -4°; N9-C10-N12-C13 5°; C10-N12-C13-N14 169°; C2 on C3 equatorial; C7 on C6 axial; N9 on C8 equatorial; hydrogen bond N9-H···N20 1.97 Å", "delta_e_kcal_per_mol": 0.00}
{"conformer": "2", "shape": "C1-C2-C3-C4 -173°; C6-C8-N9-C10 85°; C8-N9-C10-O11 11°; N9-C10-N12-C13 20°; C10-N12-C13-N14 162°; C2 on C3 equatorial; C7 on C6 axial; N9 on C8 equatorial; hydrogen bond N9-H···N20 1.97 Å", "delta_e_kcal_per_mol": 0.00}
{"conformer": "3", "shape": "C1-C2-C3-C4 65°; C6-C8-N9-C10 80°; C8-N9-C10-O11 6°; N9-C10-N12-C13 10°; C10-N12-C13-N14 173°; C2 on C3 equatorial; C7 on C6 axial; N9 on C8 equatorial; hydrogen bond N9-H···N20 1.96 Å", "delta_e_kcal_per_mol": 0.59}
{"conformer": "4", "shape": "C1-C2-C3-C4 -168°; C6-C8-N9-C10 97°; C8-N9-C10-O11 3°; N9-C10-N12-C13 5°; C10-N12-C13-N14 -3°; hydrogen bond N9-H···N14 1.96 Å", "delta_e_kcal_per_mol": 3.88}
{"conformer": "5", "shape": "C1-C2-C3-C4 -178°; C6-C8-N9-C10 155°; C8-N9-C10-O11 -4°; N9-C10-N12-C13 -1°; C10-N12-C13-N14 0°; hydrogen bond N9-H···N14 1.97 Å", "delta_e_kcal_per_mol": 4.35}

**C[N+](C)([O-])CCc1ccncc1**

{"conformer": "1", "shape": "C1-N2-C5-C6 65°; N2-C5-C6-C7 162°; C5-C6-C7-C8 -76°", "delta_e_kcal_per_mol": 0.00}
{"conformer": "2", "shape": "C1-N2-C5-C6 159°; N2-C5-C6-C7 75°; C5-C6-C7-C8 69°", "delta_e_kcal_per_mol": 0.62}
{"conformer": "3", "shape": "C1-N2-C5-C6 170°; N2-C5-C6-C7 -120°; C5-C6-C7-C8 63°", "delta_e_kcal_per_mol": 0.63}
{"conformer": "4", "shape": "C1-N2-C5-C6 -61°; N2-C5-C6-C7 -180°; C5-C6-C7-C8 89°", "delta_e_kcal_per_mol": 2.22}

**C=CCc1cccc(-c2ccc(OC)cc2)c1**

{"conformer": "1", "shape": "C1-C2-C3-C4 -1°; C2-C3-C4-C5 93°; C7-C8-C9-C10 38°; C11-C12-O13-C14 180°", "delta_e_kcal_per_mol": 0.00}
{"conformer": "2", "shape": "C1-C2-C3-C4 0°; C2-C3-C4-C5 -94°; C7-C8-C9-C10 -39°; C11-C12-O13-C14 -2°", "delta_e_kcal_per_mol": 0.02}
{"conformer": "3", "shape": "C1-C2-C3-C4 121°; C2-C3-C4-C5 122°; C7-C8-C9-C10 141°; C11-C12-O13-C14 180°", "delta_e_kcal_per_mol": 0.18}
{"conformer": "4", "shape": "C1-C2-C3-C4 120°; C2-C3-C4-C5 116°; C7-C8-C9-C10 -38°; C11-C12-O13-C14 179°", "delta_e_kcal_per_mol": 0.19}
{"conformer": "5", "shape": "C1-C2-C3-C4 119°; C2-C3-C4-C5 -66°; C7-C8-C9-C10 142°; C11-C12-O13-C14 -180°", "delta_e_kcal_per_mol": 0.20}